# Calculated bond dissociation enthalpy by substituent (gas phase, 298.15 K, ±0.6 kcal/mol)

substituent: molecule | product | bond dissociation enthalpy (kcal/mol)
- 4-methoxyphenyl: COc1ccc(C(O)CCO)cc1 | COc1ccc([CH]CCO)cc1 + [OH] | 85.9
- amino: NC(O)CCO | N[CH]CCO + [OH] | 95.8
- H: OCCCO | [OH] + [CH2]CCO | 95.9
- 2-oxopropyl: CC(=O)CC(O)CCO | CC(=O)C[CH]CCO + [OH] | 97.3
- hydroxy: OCCC(O)O | O[CH]CCO + [OH] | 99.2